Electron affinities of radicals, calculated (isolated molecules, 298.15 K, from a machine-learned potential, ±0.5 kcal/mol)

radical	anion	electron affinity (kcal/mol)
[O]N=C[SiH3]	[O-]N=C[SiH3]	42.1
[O]N=Cc1ccc(C(F)(F)F)cc1	[O-]N=Cc1ccc(C(F)(F)F)cc1	52.4
[O]N=Cc1ccccc1	[O-]N=Cc1ccccc1	43.3